**Bond dissociation enthalpies (calculated, isolated molecules, 298.15 K, ±0.5 kcal/mol)**

**C=Cc1ccc(OC(C)=O)cn1**

| bond | radicals formed | bond dissociation enthalpy (kcal/mol) |
| --- | --- | --- |
| C-O | C=Cc1ccc([O])cn1 + C[C]=O | 73.1 |
| C-C | C=Cc1ccc(O[C]=O)cn1 + [CH3] | 94.0 |
| C-H | [CH2]C(=O)Oc1ccc(C=C)nc1 + [H] | 98.4 |
| C-O | C=Cc1cc[c]cn1 + CC([O])=O | 99.9 |
| C-H | C=[C]c1ccc(OC(C)=O)cn1 + [H] | 106.2 |
| C-H | C=Cc1ccc(OC(C)=O)[c]n1 + [H] | 107.4 |
| C-H | [CH]=Cc1ccc(OC(C)=O)cn1 + [H] | 111.6 |
| C-H | C=Cc1[c]cc(OC(C)=O)cn1 + [H] | 112.8 |
| C-H | C=Cc1c[c]c(OC(C)=O)cn1 + [H] | 113.1 |
| C-C | [CH]=C + CC(=O)Oc1cc[c]nc1 | 113.2 |

**C=Cc1ccc(OC(C)=O)nc1**

| bond | radicals formed | bond dissociation enthalpy (kcal/mol) |
| --- | --- | --- |
| C-O | C=Cc1ccc([O])nc1 + C[C]=O | 76.2 |
| C-C | C=Cc1ccc(O[C]=O)nc1 + [CH3] | 92.3 |
| C-O | C=Cc1cc[c]nc1 + CC([O])=O | 98.6 |
| C-H | [CH2]C(=O)Oc1ccc(C=C)cn1 + [H] | 98.7 |
| C-H | C=[C]c1ccc(OC(C)=O)nc1 + [H] | 104.0 |
| C-H | C=Cc1[c]nc(OC(C)=O)cc1 + [H] | 107.7 |
| C-H | [CH]=Cc1ccc(OC(C)=O)nc1 + [H] | 111.0 |
| C-H | C=Cc1[c]cc(OC(C)=O)nc1 + [H] | 112.2 |
| C-H | C=Cc1c[c]c(OC(C)=O)nc1 + [H] | 113.8 |
| C-C | [CH]=C + CC(=O)Oc1cc[c]cn1 | 117.4 |

**C=Cc1ccc(S(C)(=O)=O)cn1**

| bond | radicals formed | bond dissociation enthalpy (kcal/mol) |
| --- | --- | --- |
| C-S | C=Cc1ccc([S](=O)=O)cn1 + [CH3] | 72.1 |
| C-S | C=Cc1cc[c]cn1 + C[S](=O)=O | 82.8 |
| C-H | [CH2]S(=O)(=O)c1ccc(C=C)nc1 + [H] | 104.2 |
| C-H | C=[C]c1ccc(S(C)(=O)=O)cn1 + [H] | 105.9 |
| C-H | C=Cc1ccc(S(C)(=O)=O)[c]n1 + [H] | 107.8 |
| C-H | [CH]=Cc1ccc(S(C)(=O)=O)cn1 + [H] | 111.5 |
| C-C | [CH]=C + CS(=O)(=O)c1cc[c]nc1 | 113.5 |
| C-H | C=Cc1[c]cc(S(C)(=O)=O)cn1 + [H] | 113.5 |
| C-H | C=Cc1c[c]c(S(C)(=O)=O)cn1 + [H] | 113.8 |

**C=Cc1ccc([N+](=O)[O-])nc1**

| bond | radicals formed | bond dissociation enthalpy (kcal/mol) |
| --- | --- | --- |
| C-N | C=Cc1cc[c]nc1 + O=[N+][O-] | 66.8 |
| C-H | C=[C]c1ccc([N+](=O)[O-])nc1 + [H] | 102.5 |
| C-H | C=Cc1[c]nc([N+](=O)[O-])cc1 + [H] | 107.8 |
| C-H | [CH]=Cc1ccc([N+](=O)[O-])nc1 + [H] | 111.4 |
| C-H | C=Cc1[c]cc([N+](=O)[O-])nc1 + [H] | 112.6 |
| C-H | C=Cc1c[c]c([N+](=O)[O-])nc1 + [H] | 115.1 |
| C-C | [CH]=C + O=[N+]([O-])c1cc[c]cn1 | 117.7 |

**CC(=O)Nc1ccc(-c2ccccc2)nc1**

| bond | radicals formed | bond dissociation enthalpy (kcal/mol) |
| --- | --- | --- |
| C-N | C[C]=O + [NH]c1ccc(-c2ccccc2)nc1 | 81.8 |
| C-C | [CH3] + O=[C]Nc1ccc(-c2ccccc2)nc1 | 88.5 |
| N-H | CC(=O)[N]c1ccc(-c2ccccc2)nc1 + [H] | 95.2 |
| C-H | [CH2]C(=O)Nc1ccc(-c2ccccc2)nc1 + [H] | 97.9 |
| C-H | CC(=O)Nc1[c]nc(-c2ccccc2)cc1 + [H] | 105.4 |
| C-N | CC([NH])=O + [c]1ccc(-c2ccccc2)nc1 | 110.6 |
| C-H | CC(=O)Nc1ccc(-c2[c]cccc2)nc1 + [H] | 111.4 |
| C-H | CC(=O)Nc1c[c]c(-c2ccccc2)nc1 + [H] | 111.5 |
| C-H | CC(=O)Nc1ccc(-c2c[c]ccc2)nc1 + [H] | 112.6 |
| C-H | CC(=O)Nc1ccc(-c2cc[c]cc2)nc1 + [H] | 112.8 |
| C-H | CC(=O)Nc1[c]cc(-c2ccccc2)nc1 + [H] | 113.4 |
| C-C | CC(=O)Nc1cc[c]nc1 + [c]1ccccc1 | 115.3 |

**CC(=O)Nc1ccc(Br)cn1**

| bond | radicals formed | bond dissociation enthalpy (kcal/mol) |
| --- | --- | --- |
| C-Br | CC(=O)Nc1cc[c]cn1 + [Br] | 82.7 |
| C-N | C[C]=O + [NH]c1ccc(Br)cn1 | 86.9 |
| C-C | [CH3] + O=[C]Nc1ccc(Br)cn1 | 89.0 |
| C-H | [CH2]C(=O)Nc1ccc(Br)cn1 + [H] | 98.0 |
| N-H | CC(=O)[N]c1ccc(Br)cn1 + [H] | 104.2 |
| C-H | CC(=O)Nc1ccc(Br)[c]n1 + [H] | 109.2 |
| C-N | CC([NH])=O + Brc1cc[c]nc1 | 111.5 |
| C-H | CC(=O)Nc1c[c]c(Br)cn1 + [H] | 113.7 |
| C-H | CC(=O)Nc1[c]cc(Br)cn1 + [H] | 114.1 |

**CC(=O)Nc1ccc(C(C)(C)C)nc1**

| bond | radicals formed | bond dissociation enthalpy (kcal/mol) |
| --- | --- | --- |
| C-C | C[C](C)c1ccc(NC(C)=O)cn1 + [CH3] | 75.6 |
| C-N | C[C]=O + CC(C)(C)c1ccc([NH])cn1 | 82.8 |
| C-C | [CH3] + CC(C)(C)c1ccc(N[C]=O)cn1 | 88.3 |
| N-H | CC(=O)[N]c1ccc(C(C)(C)C)nc1 + [H] | 96.1 |
| C-C | CC(=O)Nc1cc[c]nc1 + C[C](C)C | 97.0 |
| C-H | [CH2]C(=O)Nc1ccc(C(C)(C)C)nc1 + [H] | 97.9 |
| C-H | [CH2]C(C)(C)c1ccc(NC(C)=O)cn1 + [H] | 102.3 |
| C-H | CC(=O)Nc1[c]nc(C(C)(C)C)cc1 + [H] | 105.0 |
| C-N | CC([NH])=O + CC(C)(C)c1cc[c]cn1 | 110.3 |
| C-H | CC(=O)Nc1c[c]c(C(C)(C)C)nc1 + [H] | 111.6 |
| C-H | CC(=O)Nc1[c]cc(C(C)(C)C)nc1 + [H] | 112.8 |

**CC(=O)Nc1ccc(C(C)=O)nc1**

| bond | radicals formed | bond dissociation enthalpy (kcal/mol) |
| --- | --- | --- |
| C-N | C[C]=O + CC(=O)c1ccc([NH])cn1 | 83.5 |
| C-C | CC(=O)Nc1ccc([C]=O)nc1 + [CH3] | 88.1 |
| C-C | [CH3] + CC(=O)c1ccc(N[C]=O)cn1 | 88.8 |
| C-C | CC(=O)Nc1cc[c]nc1 + C[C]=O | 95.6 |
| C-H | [CH2]C(=O)c1ccc(NC(C)=O)cn1 + [H] | 95.7 |
| N-H | CC(=O)[N]c1ccc(C(C)=O)nc1 + [H] | 97.4 |
| C-H | [CH2]C(=O)Nc1ccc(C(C)=O)nc1 + [H] | 98.0 |
| C-H | CC(=O)Nc1[c]nc(C(C)=O)cc1 + [H] | 106.2 |
| C-N | CC([NH])=O + CC(=O)c1cc[c]cn1 | 110.7 |
| C-H | CC(=O)Nc1[c]cc(C(C)=O)nc1 + [H] | 112.9 |
| C-H | CC(=O)Nc1c[c]c(C(C)=O)nc1 + [H] | 114.8 |